# Electron affinities of radicals (calculated, isolated molecules, 298.15 K, ±0.5 kcal/mol)

radical: anion | electron affinity (kcal/mol)
- CS[CH]C(=O)N(C)CC(C)(C)C: CS[CH-]C(=O)N(C)CC(C)(C)C | 38.9
- O=C([CH]CO)OCF: O=C([CH-]CO)OCF | 54.2
- [O]CCC(=O)OCF: O=C(CC[O-])OCF | 53.6
- [NH]CC1CCC(=O)C(O)C1: [NH-]CC1CCC(=O)C(O)C1 | 30.0
- NCC1C[CH]C(=O)C(O)C1: NCC1C[CH-]C(=O)C(O)C1 | 48.6
- NCC1CCC(=O)[C](O)C1: NCC1CCC(=O)[C-](O)C1 | 31.8
- NCC1CCC(=O)C([O])C1: NCC1CCC(=O)C([O-])C1 | 56.8
- CN(C)C(=O)[CH]c1ccc(F)cc1: CN(C)C(=O)[CH-]c1ccc(F)cc1 | 44.2